Computed tautomers (isolated molecules, 298.15 K, ±0.03 eV)

| tautomer A | tautomer B | ΔH (A to B) (eV) | ΔG (A to B) (eV) |
| --- | --- | --- | --- |
| C=C(O)c1cccc(CCC#N)c1 | CC(=O)c1cccc(CCC#N)c1 | -0.529 | -0.542 |
| C=C(O)c1cccc(CCC(=O)O)c1 | CC(=O)c1cccc(CCC(=O)O)c1 | -0.559 | -0.575 |
| C=C(O)c1cccc(CC=C(O)O)c1 | CC(=O)c1cccc(CCC(=O)O)c1 | -1.647 | -1.649 |
| CC(=O)c1cccc(CC=C(O)O)c1 | CC(=O)c1cccc(CCC(=O)O)c1 | -1.124 | -1.110 |
| CCCc1cccc(C=C(O)O)c1 | CCCc1cccc(CC(=O)O)c1 | -0.917 | -0.919 |